Effects of one substituent (computed, isolated molecules, 298.15 K, ±2 kJ/mol)

Bond dissociation enthalpy:

{"substituent": "acetamido", "molecule": "CC(=O)Nc1ccc(OC(C)=O)[nH]1", "product": "CC(=O)Nc1c[c]c(OC(C)=O)[nH]1 + [H]", "bond_dissociation_enthalpy_kj_per_mol": 504.1}
{"substituent": "cyclopropyl", "molecule": "CC(=O)Oc1ccc(C2CC2)[nH]1", "product": "CC(=O)Oc1[c]cc(C2CC2)[nH]1 + [H]", "bond_dissociation_enthalpy_kj_per_mol": 504.6}
{"substituent": "tert-butyl", "molecule": "CC(=O)Oc1ccc(C(C)(C)C)[nH]1", "product": "CC(=O)Oc1[c]cc(C(C)(C)C)[nH]1 + [H]", "bond_dissociation_enthalpy_kj_per_mol": 504.7}
{"substituent": "isopropyl", "molecule": "CC(=O)Oc1ccc(C(C)C)[nH]1", "product": "CC(=O)Oc1[c]cc(C(C)C)[nH]1 + [H]", "bond_dissociation_enthalpy_kj_per_mol": 504.7}
{"substituent": "phenoxy", "molecule": "CC(=O)Oc1ccc(Oc2ccccc2)[nH]1", "product": "CC(=O)Oc1[c]cc(Oc2ccccc2)[nH]1 + [H]", "bond_dissociation_enthalpy_kj_per_mol": 505.0}
{"substituent": "H", "molecule": "CC(=O)Oc1ccc[nH]1", "product": "CC(=O)Oc1[c]cc[nH]1 + [H]", "bond_dissociation_enthalpy_kj_per_mol": 505.2}
{"substituent": "4-methylphenyl", "molecule": "CC(=O)Oc1ccc(-c2ccc(C)cc2)[nH]1", "product": "CC(=O)Oc1[c]cc(-c2ccc(C)cc2)[nH]1 + [H]", "bond_dissociation_enthalpy_kj_per_mol": 505.4}
{"substituent": "bromo", "molecule": "CC(=O)Oc1ccc(Br)[nH]1", "product": "CC(=O)Oc1[c]cc(Br)[nH]1 + [H]", "bond_dissociation_enthalpy_kj_per_mol": 505.5}
{"substituent": "cyano", "molecule": "CC(=O)Oc1ccc(C#N)[nH]1", "product": "CC(=O)Oc1[c]cc(C#N)[nH]1 + [H]", "bond_dissociation_enthalpy_kj_per_mol": 508.5}

{"substituent": "trimethylsilyl", "molecule": "C[Si](C)(C)C(N)Cc1ccc(F)cc1", "product": "C[Si](C)(C)C([NH])Cc1ccc(F)cc1 + [H]", "bond_dissociation_enthalpy_kj_per_mol": 400.2}
{"substituent": "mercapto", "molecule": "NC(S)Cc1ccc(F)cc1", "product": "[NH]C(S)Cc1ccc(F)cc1 + [H]", "bond_dissociation_enthalpy_kj_per_mol": 416.8}
{"substituent": "H", "molecule": "NCCc1ccc(F)cc1", "product": "[NH]CCc1ccc(F)cc1 + [H]", "bond_dissociation_enthalpy_kj_per_mol": 420.1}
{"substituent": "4-aminophenyl", "molecule": "Nc1ccc(C(N)Cc2ccc(F)cc2)cc1", "product": "[NH]C(Cc1ccc(F)cc1)c1ccc(N)cc1 + [H]", "bond_dissociation_enthalpy_kj_per_mol": 421.9}
{"substituent": "hydroxymethyl", "molecule": "NC(CO)Cc1ccc(F)cc1", "product": "[NH]C(CO)Cc1ccc(F)cc1 + [H]", "bond_dissociation_enthalpy_kj_per_mol": 422.4}
{"substituent": "2-thienyl", "molecule": "NC(Cc1ccc(F)cc1)c1cccs1", "product": "[NH]C(Cc1ccc(F)cc1)c1cccs1 + [H]", "bond_dissociation_enthalpy_kj_per_mol": 424.8}
{"substituent": "hydroxy", "molecule": "NC(O)Cc1ccc(F)cc1", "product": "[NH]C(O)Cc1ccc(F)cc1 + [H]", "bond_dissociation_enthalpy_kj_per_mol": 426.5}
{"substituent": "cyano", "molecule": "N#CC(N)Cc1ccc(F)cc1", "product": "N#CC([NH])Cc1ccc(F)cc1 + [H]", "bond_dissociation_enthalpy_kj_per_mol": 433.7}

Deprotonation enthalpy:

{"substituent": "cyano", "molecule": "N#CCNC(=O)COO", "product": "N#CC[N-]C(=O)COO", "deprotonation_enthalpy_kj_per_mol": 1383.5}
{"substituent": "aminomethyl", "molecule": "NCCNC(=O)COO", "product": "NCC[N-]C(=O)COO", "deprotonation_enthalpy_kj_per_mol": 1432.5}
{"substituent": "benzyl", "molecule": "O=C(COO)NCCc1ccccc1", "product": "O=C(COO)[N-]CCc1ccccc1", "deprotonation_enthalpy_kj_per_mol": 1434.1}
{"substituent": "methoxycarbonyl", "molecule": "COC(=O)CNC(=O)COO", "product": "COC(=O)C[N-]C(=O)COO", "deprotonation_enthalpy_kj_per_mol": 1434.2}
{"substituent": "vinyl", "molecule": "C=CCNC(=O)COO", "product": "C=CC[N-]C(=O)COO", "deprotonation_enthalpy_kj_per_mol": 1435.6}
{"substituent": "dimethylamino", "molecule": "CN(C)CNC(=O)COO", "product": "CN(C)C[N-]C(=O)COO", "deprotonation_enthalpy_kj_per_mol": 1441.3}
{"substituent": "hydroxymethyl", "molecule": "O=C(COO)NCCO", "product": "O=C(COO)[N-]CCO", "deprotonation_enthalpy_kj_per_mol": 1443.6}
{"substituent": "H", "molecule": "CNC(=O)COO", "product": "C[N-]C(=O)COO", "deprotonation_enthalpy_kj_per_mol": 1446.8}